**Interaction energies (computed, gas phase, molecules kept rigid in the shapes that they have in contact, zero with the same shapes far apart, from a machine-learned potential, ±0.4 kJ/mol)**

C/[N+]([O-])=C/CF and acetonitrile (CC#N), O···C

{"distance_angstrom": 2.63, "energy_kj_per_mol": -17.6}
{"distance_angstrom": 2.83, "energy_kj_per_mol": -27.5}
{"distance_angstrom": 3.03, "energy_kj_per_mol": -29.8}
{"distance_angstrom": 3.23, "energy_kj_per_mol": -28.4}
{"distance_angstrom": 3.43, "energy_kj_per_mol": -25.5}
{"distance_angstrom": 3.73, "energy_kj_per_mol": -20.6}
{"distance_angstrom": 4.03, "energy_kj_per_mol": -16.2}
{"distance_angstrom": 4.53, "energy_kj_per_mol": -10.9}
{"distance_angstrom": 5.03, "energy_kj_per_mol": -7.4}
{"distance_angstrom": 6.03, "energy_kj_per_mol": -3.7}
{"distance_angstrom": 7.03, "energy_kj_per_mol": -2.2}
{"distance_angstrom": 9.03, "energy_kj_per_mol": -0.9}

FC(F)[C@@H]1C=N1 and methylamine (CN), H···N

{"distance_angstrom": 1.81, "energy_kj_per_mol": -11.3}
{"distance_angstrom": 2.01, "energy_kj_per_mol": -21.6}
{"distance_angstrom": 2.21, "energy_kj_per_mol": -23.9}
{"distance_angstrom": 2.41, "energy_kj_per_mol": -22.6}
{"distance_angstrom": 2.61, "energy_kj_per_mol": -19.9}
{"distance_angstrom": 2.91, "energy_kj_per_mol": -15.5}
{"distance_angstrom": 3.21, "energy_kj_per_mol": -11.8}
{"distance_angstrom": 3.71, "energy_kj_per_mol": -7.5}
{"distance_angstrom": 4.21, "energy_kj_per_mol": -4.8}
{"distance_angstrom": 5.21, "energy_kj_per_mol": -2.3}
{"distance_angstrom": 6.21, "energy_kj_per_mol": -1.2}
{"distance_angstrom": 8.21, "energy_kj_per_mol": -0.5}